Tautomeric equilibria (computed, isolated molecules, 298.15 K, ±0.4 kcal/mol)

tautomer A	tautomer B	ΔH (A to B) (kcal/mol)	ΔG (A to B) (kcal/mol)
O=C(O)CC(=O)OCF	O=C(C=C(O)O)OCF	6.7	8.0
O=C(O)CC(=O)OCF	O=C(O)C=C(O)OCF	7.7	9.1
NC(=O)CS(N)(=O)=O	NC(O)=CS(N)(=O)=O	13.6	13.9
NC(=O)CS(N)(=O)=O	N=C(O)CS(N)(=O)=O	13.0	12.9